## Calculated geometry (gas phase, Å, at the energy minimum)

29
C12H15NO
H -0.02 -0.48 3.00
H -0.85 1.92 3.29
C 2.24 -0.31 -0.15
H -3.12 -0.17 3.22
H -3.12 1.39 4.15
H 3.08 -0.96 0.11
H 0.19 -1.74 -4.90
H -2.84 1.10 1.07
C 1.11 -2.42 -3.09
H 1.16 1.30 -2.04
C 0.42 0.47 1.16
C 1.68 -0.70 -1.48
H 1.10 -3.46 -3.37
H 0.23 0.64 -4.24
N 0.48 1.58 0.55
C -1.40 1.15 2.76
C 0.63 -0.11 -3.58
H -0.26 2.18 0.89
H -2.86 2.66 2.00
O 1.29 -0.53 0.91
C -2.62 1.61 2.00
C 0.61 -1.45 -3.95
H 2.05 -2.79 -1.19
C 1.65 -2.04 -1.86
C -0.57 0.03 2.21
H -1.22 -0.72 1.75
C 1.16 0.27 -2.35
H 2.56 0.73 -0.13
C -2.78 0.85 3.28
SMILES: N=C(CC1CC1)OCc1ccccc1